Enthalpies of homolysis, calculated (gas phase, 298.15 K, some bonds left out, from a machine-learned potential, ±3 kJ/mol)

Cc1cnccc1F:

| bond | radicals formed | enthalpy of homolysis (kJ/mol) |
| --- | --- | --- |
| C-F | Cc1[c]ccnc1 + [F] | 529 |
| C-H | Cc1cnc[c]c1F + [H] | 483 |
| C-H | Cc1cn[c]cc1F + [H] | 451 |
| C-H | Cc1[c]nccc1F + [H] | 450 |
| C-C | [CH3] + Fc1[c]cncc1 | 448 |
| C-H | [CH2]c1cnccc1F + [H] | 379 |

Nc1ccc(N)c(CO)c1:

| bond | radicals formed | enthalpy of homolysis (kJ/mol) |
| --- | --- | --- |
| C-H | Nc1[c]cc(N)c(CO)c1 + [H] | 473 |
| C-H | Nc1[c]c(CO)c(N)cc1 + [H] | 473 |
| C-H | Nc1c[c]c(N)c(CO)c1 + [H] | 473 |
| O-H | Nc1ccc(N)c(C[O])c1 + [H] | 444 |
| C-N | Nc1cc[c]c(CO)c1 + [NH2] | 441 |
| C-N | [NH2] + Nc1cc[c]cc1CO | 430 |
| C-C | Nc1[c]cc(N)cc1 + [CH2]O | 427 |
| N-H | [NH]c1ccc(N)c(CO)c1 + [H] | 359 |
| N-H | [NH]c1ccc(N)cc1CO + [H] | 354 |
| C-H | Nc1ccc(N)c([CH]O)c1 + [H] | 347 |
| C-O | [CH2]c1cc(N)ccc1N + [OH] | 346 |

CN(c1ccc2c(c1)CCCC2)c1ccccc1[N+](=O)[O-]:

| bond | radicals formed | enthalpy of homolysis (kJ/mol) |
| --- | --- | --- |
| C-H | CN(c1ccc2c(c1)CCCC2)c1ccc[c]c1[N+](=O)[O-] + [H] | 480 |
| C-H | CN(c1ccc2c(c1)CCCC2)c1cc[c]cc1[N+](=O)[O-] + [H] | 477 |
| C-H | CN(c1ccc2c(c1)CCCC2)c1c[c]ccc1[N+](=O)[O-] + [H] | 473 |
| C-H | CN(c1[c]cc2c(c1)CCCC2)c1ccccc1[N+](=O)[O-] + [H] | 471 |
| C-H | CN(c1ccc2c(c1)CCCC2)c1[c]cccc1[N+](=O)[O-] + [H] | 470 |
| C-H | CN(c1[c]c2c(cc1)CCCC2)c1ccccc1[N+](=O)[O-] + [H] | 470 |
| C-H | CN(c1c[c]c2c(c1)CCCC2)c1ccccc1[N+](=O)[O-] + [H] | 469 |
| C-H | CN(c1ccc2c(c1)C[CH]CC2)c1ccccc1[N+](=O)[O-] + [H] | 412 |
| C-H | CN(c1ccc2c(c1)CC[CH]C2)c1ccccc1[N+](=O)[O-] + [H] | 412 |
| C-H | [CH2]N(c1ccc2c(c1)CCCC2)c1ccccc1[N+](=O)[O-] + [H] | 378 |
| C-N | C[N]c1ccccc1[N+](=O)[O-] + [c]1ccc2c(c1)CCCC2 | 372 |
| C-H | CN(c1ccc2c(c1)[CH]CCC2)c1ccccc1[N+](=O)[O-] + [H] | 359 |
| C-H | CN(c1ccc2c(c1)CCC[CH]2)c1ccccc1[N+](=O)[O-] + [H] | 355 |
| C-N | C[N]c1ccc2c(c1)CCCC2 + O=[N+]([O-])c1[c]cccc1 | 354 |
| C-N | [CH3] + O=[N+]([O-])c1ccccc1[N]c1ccc2c(c1)CCCC2 | 276 |

CNc1cc2ccc(CCN3CCCCC3CN)cc2[nH]1:

| bond | radicals formed | enthalpy of homolysis (kJ/mol) |
| --- | --- | --- |
| C-H | CNc1[c]c2ccc(CCN3CCCCC3CN)cc2[nH]1 + [H] | 502 |
| C-H | CNc1cc2ccc(CCN3CCCCC3CN)[c]c2[nH]1 + [H] | 473 |
| C-H | CNc1cc2[c]cc(CCN3CCCCC3CN)cc2[nH]1 + [H] | 472 |
| C-H | CNc1cc2c[c]c(CCN3CCCCC3CN)cc2[nH]1 + [H] | 471 |
| C-N | C[NH] + NCC1CCCCN1CCc1ccc2c[c][nH]c2c1 | 443 |
| C-C | CNc1cc2cc[c]cc2[nH]1 + [CH2]CN1CCCCC1CN | 427 |
| C-H | CNc1cc2ccc(CCN3CCC[CH]C3CN)cc2[nH]1 + [H] | 416 |
| N-H | CNc1cc2ccc(CCN3CCCCC3C[NH])cc2[nH]1 + [H] | 415 |
| C-H | CNc1cc2ccc(CCN3C[CH]CCC3CN)cc2[nH]1 + [H] | 413 |
| C-H | CNc1cc2ccc(CCN3CC[CH]CC3CN)cc2[nH]1 + [H] | 410 |
| C-H | CNc1cc2ccc(CCN3[CH]CCCC3CN)cc2[nH]1 + [H] | 384 |
| C-H | [CH2]Nc1cc2ccc(CCN3CCCCC3CN)cc2[nH]1 + [H] | 383 |
| C-H | CNc1cc2ccc(CCN3CCCC[C]3CN)cc2[nH]1 + [H] | 381 |
| C-H | CNc1cc2ccc(C[CH]N3CCCCC3CN)cc2[nH]1 + [H] | 378 |
| C-H | CNc1cc2ccc(CCN3CCCCC3[CH]N)cc2[nH]1 + [H] | 375 |
| C-N | [CH2]C1CCCCN1CCc1ccc2cc(NC)[nH]c2c1 + [NH2] | 357 |
| C-H | CNc1cc2ccc([CH]CN3CCCCC3CN)cc2[nH]1 + [H] | 356 |
| N-H | CNC1=Cc2ccc(CCN3CCCCC3CN)cc2[N]1 + [H] | 333 |
| N-H | C[N]c1cc2ccc(CCN3CCCCC3CN)cc2[nH]1 + [H] | 329 |
| C-N | [CH2]Cc1ccc2cc(NC)[nH]c2c1 + NCC1CCCC[N]1 | 323 |
| C-C | CNc1cc2ccc(CCN3[CH]CCCC3)cc2[nH]1 + [CH2]N | 309 |
| C-C | [CH2]c1ccc2cc(NC)[nH]c2c1 + [CH2]N1CCCCC1CN | 279 |
| C-N | [CH3] + [NH]c1cc2ccc(CCN3CCCCC3CN)cc2[nH]1 | 252 |